Isomers, calculated (gas phase, 298.15 K)

C12H18N2 (±3 kJ/mol):

isomer                       relative enthalpy (kJ/mol)
NC[C@@H]1CCN(Cc2ccccc2)C1    8
NCN1CC[C@@H](Cc2ccccc2)C1    0
CN(C)N1CC[C@@H](c2ccccc2)C1  114

C13H17N3O2 (±1.2 kJ/mol):

isomer                              relative enthalpy (kJ/mol)
CO[C@@]1(C#N)NCCC[C@@H]1OCc1ccccn1  0
CO[C@@]1(C#N)NCCC[C@H]1OCc1ccccn1   6

C8H8ClNO (±2 kJ/mol):

isomer                    relative enthalpy (kJ/mol)
C=C/C=C(\CCl)C(=O)CC#N    199
O=Cc1cccc(NCCl)c1         82
O=C(CCl)Nc1ccccc1         22
CC(=O)Cc1cccnc1Cl         70
CNC(=O)c1cccc(Cl)c1       24
NC(=O)c1ccc(CCl)cc1       0
O=C(NCCl)c1ccccc1         23
O=CCNc1cccc(Cl)c1         104
NCC(=O)c1cccc(Cl)c1       74
Nc1cccc(C(=O)CCl)c1       62
NC(=O)[C@@H](Cl)c1ccccc1  10
NC(=O)c1cccc(CCl)c1       0

C12H17NO (±1 kJ/mol):

isomer                          relative enthalpy (kJ/mol)
COC[C@@H]1CC[C@H](c2ccncc2)C1   0
COC[C@@H]1CC[C@@H](c2ccncc2)C1  1